Conformers, calculated (gas phase, atoms numbered as in the SMILES, hydrogens last, ±0.1 kcal/mol):

C[C@H](CCc1ccccc1N)[C@H]1CC[C@@H]2CCCC[C@H]2C1:

conformer: shape, relative energy (kcal/mol)
- 1: C1-C2-C3-C4 74°; C2-C3-C4-C5 60°; C3-C4-C5-C6 -107°; C9-C10-N11-H34 -153°; C1-C2-C12-C13 70°; C2 on C12 equatorial; C16 on C15 equatorial; C19 on C20 equatorial; C14 on C15 equatorial; C21 on C20 equatorial, 0.00
- 2: C1-C2-C3-C4 75°; C2-C3-C4-C5 -172°; C3-C4-C5-C6 -97°; C9-C10-N11-H34 150°; C1-C2-C12-C13 73°; C2 on C12 equatorial; C16 on C15 equatorial; C19 on C20 equatorial; C14 on C15 equatorial; C21 on C20 equatorial, 0.43
- 3: C1-C2-C3-C4 173°; C2-C3-C4-C5 79°; C3-C4-C5-C6 61°; C9-C10-N11-H34 -149°; C1-C2-C12-C13 -65°; C2 on C12 equatorial; C16 on C15 equatorial; C19 on C20 equatorial; C14 on C15 equatorial; C21 on C20 equatorial, 0.45
- 4: C1-C2-C3-C4 65°; C2-C3-C4-C5 177°; C3-C4-C5-C6 -96°; C9-C10-N11-H34 150°; C1-C2-C12-C13 -71°; C2 on C12 equatorial; C16 on C15 equatorial; C19 on C20 equatorial; C14 on C15 equatorial; C21 on C20 equatorial, 0.59
- 5: C1-C2-C3-C4 179°; C2-C3-C4-C5 -173°; C3-C4-C5-C6 -6°; C9-C10-N11-H34 -151°; C1-C2-C12-C13 -59°; C2 on C12 equatorial; C16 on C15 equatorial; C19 on C20 equatorial; C14 on C15 equatorial; C21 on C20 equatorial, 1.02

O=C(C1CCCCC1)[C@H]1C[C@H]2c3cscc3CS[C@H]2S1:

- 1: O1-C2-C3-C4 -58°; O1-C2-C9-C10 5°; C2 on C3 equatorial, 0.00
- 2: O1-C2-C3-C4 -60°; O1-C2-C9-C10 118°; C2 on C3 equatorial, 0.72
- 3: O1-C2-C3-C4 -59°; O1-C2-C9-C10 117°; C2 on C3 equatorial, 1.36
- 4: O1-C2-C3-C4 -112°; O1-C2-C9-C10 78°; C2 on C3 equatorial, 2.50
- 5: O1-C2-C3-C4 98°; O1-C2-C9-C10 -24°; C2 on C3 equatorial, 3.04

O=C(C1CCCCC1)[C@H]1C[C@H]2c3cscc3CS[C@@H]2S1:

- 1: O1-C2-C3-C4 -31°; O1-C2-C9-C10 -10°; C2 on C3 equatorial, 0.00
- 2: O1-C2-C3-C4 127°; O1-C2-C9-C10 11°; C2 on C3 equatorial, 0.62
- 3: O1-C2-C3-C4 -123°; O1-C2-C9-C10 -29°; C2 on C3 equatorial, 0.67
- 4: O1-C2-C3-C4 1°; O1-C2-C9-C10 -31°; C2 on C3 axial, 1.06
- 5: O1-C2-C3-C4 -136°; O1-C2-C9-C10 -23°; C2 on C3 equatorial, 1.18

O=C(C1CCCCC1)[C@H]1C[C@@H]2c3cscc3CS[C@H]2S1:

- 1: O1-C2-C3-C4 81°; O1-C2-C9-C10 -2°; C2 on C3 equatorial, 0.00
- 2: O1-C2-C3-C4 -127°; O1-C2-C9-C10 -24°; C2 on C3 equatorial, 1.53
- 3: O1-C2-C3-C4 -71°; O1-C2-C9-C10 -3°; C2 on C3 equatorial, 1.63
- 4: O1-C2-C3-C4 93°; O1-C2-C9-C10 -8°; C2 on C3 axial, 1.71